**Dissociation curves, calculated (gas phase, molecules kept rigid in the shapes that they have in contact, zero with the same shapes far apart, ±0.4 kJ/mol)**

CC[C@@H](Cl)SC and CNC(C)=O, Cl···C:

| distance (Å) | interaction energy (kJ/mol) |
| --- | --- |
| 3.51 | -12 |
| 3.71 | -20 |
| 3.91 | -22 |
| 4.11 | -21 |
| 4.31 | -19 |
| 4.61 | -15 |
| 4.91 | -12 |
| 5.41 | -8 |
| 5.91 | -5 |
| 6.91 | -3 |
| 7.91 | -2 |
| 9.91 | -1 |

CSSC and O=S=O, S···S:

| distance (Å) | interaction energy (kJ/mol) |
| --- | --- |
| 2.78 | -13 |
| 2.98 | -21 |
| 3.18 | -22 |
| 3.38 | -21 |
| 3.58 | -19 |
| 3.88 | -14 |
| 4.18 | -11 |
| 4.68 | -6 |
| 5.18 | -4 |
| 6.18 | -1 |
| 7.18 | -1 |
| 9.18 | 0 |